Bonds broken and formed, calculated (gas phase, 298.15 K, bond dissociation enthalpies in kcal/mol, ±0.5 kcal/mol):

CC(=O)C1COC(C#N)C1 + bromine (BrBr) -> CC(=O)Br + N#CC1CC(Br)CO1: ΔH -10.1 kcal/mol
  broken: C-C in CC(=O)C1COC(C#N)C1 80.8, Br-Br in bromine (BrBr) 46.0
  formed: C-Br in CC(=O)Br 69.3, C-Br in N#CC1CC(Br)CO1 67.6